Calculated tautomeric equilibria (isolated molecules, 298.15 K, ±0.014 eV)

tautomer A: tautomer B; ΔH (A to B) (eV); ΔG (A to B) (eV)
C=C(O)N=CC=O: CC(=O)N=CC=O; -0.546; -0.595